**Isomers, calculated (gas phase, 298.15 K, machine-learned potential, ±1.2 kJ/mol)**

**C13H20N4O3S3**

| isomer | ΔH relative to the lowest isomer listed (kJ/mol) |
| --- | --- |
| C=C[C@H]1[C@H](S)[C@H]1NS(=O)(=O)[C@]1(CC(=O)[C@@]2(NN)S[C@@H]2C=C)CN1 | 0 |
| C=C[C@H]1[C@H](S)[C@@H]1NS(=O)(=O)[C@]1(CC(=O)[C@]2(NN)S[C@H]2C=C)CN1 | 17 |
| C=C[C@H]1[C@H](S)[C@@H]1NS(=O)(=O)[C@]1(CC(=O)[C@]2(NN)S[C@@H]2C=C)CN1 | 26 |
| C=C[C@H]1[C@H](S)[C@H]1NS(=O)(=O)[C@@]1(CC(=O)[C@]2(NN)S[C@@H]2C=C)CN1 | 38 |

**C15H23BO3**

| isomer | ΔH relative to the lowest isomer listed (kJ/mol) |
| --- | --- |
| OB(O)[C@H]1OCCCC[C@H]1CCCc1ccccc1 | 0 |
| OB(O)[C@H]1OCCCC[C@@H]1CCCc1ccccc1 | 14 |

**C8H15NO2**

| isomer | ΔH relative to the lowest isomer listed (kJ/mol) |
| --- | --- |
| CC(=O)CC[C@H](CN)[C@H]1CO1 | 0 |
| CC(=O)CC[C@H](CN)[C@@H]1CO1 | 2 |